**Calculated conformers of CC#C[C@@H]1N[C@@H]1O (gas phase, atoms numbered as in the SMILES, hydrogens last, ±0.1 kcal/mol)**

conformer	shape	ΔE (kcal/mol)
1	N5-C6-O7-H14 -73°	0.00
2	N5-C6-O7-H14 -42°	0.07
3	N5-C6-O7-H14 88°	2.30